Geometry, calculated (isolated molecules, Å, at the energy minimum)

20
C6H11NOS
C 0.03 -0.52 0.39
H 2.76 1.52 -2.97
C -1.39 -0.78 0.77
C -1.57 -1.61 2.00
H 1.04 2.01 -2.77
H -3.43 -0.47 0.35
C -2.40 -0.29 0.06
H 2.20 2.18 -1.40
N 0.30 0.41 -0.69
O 2.73 -0.51 -0.97
C 0.71 0.77 0.67
S 1.55 -0.07 -1.74
H 0.13 1.58 1.10
C 1.92 1.59 -2.28
H 1.77 0.73 0.89
H -2.22 0.30 -0.83
H 0.69 -1.38 0.45
H -1.11 -2.59 1.87
H -1.08 -1.14 2.86
H -2.62 -1.74 2.24

Structure: C=C(C)[C@@H]1C[N@@]1[S@@](C)=O